Reaction enthalpies from bond strengths (computed, isolated molecules, 298.15 K, bond dissociation enthalpies in kJ/mol, ±2 kJ/mol):

CCc1csc(NC(C)=O)n1 + F (hydrogen fluoride) → CC(=O)NF + CCc1cscn1: ΔH 273.7 kJ/mol
  broken: N-C in CCc1csc(NC(C)=O)n1 469.6, F-H in F (hydrogen fluoride) 570.3
  formed: N-F in CC(=O)NF 300.9, C-H in CCc1cscn1 465.3

CCOP(=O)(O)OP(=O)(O)O + CCl (chloromethane) → CC (ethane) + O=P(O)(O)OP(=O)(O)OCCl: ΔH 11.6 kJ/mol
  broken: C-C in CCOP(=O)(O)OP(=O)(O)O 399.6, C-Cl in CCl (chloromethane) 349.7
  formed: C-C in CC (ethane) 376.5, C-Cl in O=P(O)(O)OP(=O)(O)OCCl 361.2